**Reaction enthalpies from bond strengths, calculated (isolated molecules, 298.15 K, bond dissociation enthalpies in kJ/mol, machine-learned potential, ±2 kJ/mol)**

CC(=O)NCC(=O)OO + ammonia, N → NCC(=O)OO + acetamide, CC(N)=O: ΔH 16.3 kJ/mol
  broken: C-N in CC(=O)NCC(=O)OO 377.5, N-H in ammonia, N 448.6
  formed: C-N in NCC(=O)OO 342.9, N-H in acetamide, CC(N)=O 466.9